Computed reaction energies (isolated molecules, 298.15 K, ±0.7 kcal/mol)

reaction: heat of reaction (kcal/mol) | ΔG (kcal/mol)
CC(=O)Oc1ccc(F)nn1 + chlorine, ClCl ⇌ CC(=O)Oc1cc(Cl)c(F)nn1 + hydrogen chloride, Cl: -25.6 | -25.0
CC(=O)Oc1ccc(F)nn1 + water, O ⇌ acetic acid, CC(=O)O + Oc1ccc(F)nn1: -7.4 | -8.4
O=C(CC1CC1)NCc1ccccc1 + hydrogen, [H][H] ⇌ CCCCC(=O)NCc1ccccc1: -35.9 | -27.5
O=C(CC1CC1)NCc1ccccc1 + chlorine, ClCl ⇌ O=C(CC1(Cl)CC1)NCc1ccccc1 + hydrogen chloride, Cl: -30.3 | -28.8
O=C(O)CC=CB(O)O + bromine, BrBr ⇌ O=C(O)CC(Br)C(Br)B(O)O: -24.6 | -12.8
O=C(O)CC=CB(O)O + water, O ⇌ O=C(O)CC(O)CB(O)O: -10.7 | -0.1
COc1ccc(S)[nH]1 + chlorine, ClCl ⇌ COc1[nH]c(S)cc1Cl + hydrogen chloride, Cl: -28.0 | -27.8
COc1ccc(S)[nH]1 + nitric acid, O[N+](=O)[O-] ⇌ COc1cc([N+](=O)[O-])c(S)[nH]1 + water, O: -34.1 | -32.3
CSCOC(=S)CC1CCC1 + hydrogen peroxide, OO ⇌ CS(=O)COC(=S)CC1CCC1 + water, O: -49.0 | -47.2
CSCOC(=S)CC1CCC1 + hydrogen, [H][H] ⇌ CCCCCC(=S)OCSC: -34.2 | -26.8
CCN1CCC(C(N)=O)C1 + water, O ⇌ CCN1CCC(C(=O)O)C1 + ammonia, N: 2.0 | 2.6
CCN1CCC(C(N)=O)C1 + chlorine, ClCl ⇌ CCN1CC(C(N)=O)CC1Cl + hydrogen chloride, Cl: -34.9 | -34.6
CNC(=O)NCC(C)C + chlorine, ClCl ⇌ CNC(=O)NC(Cl)C(C)C + hydrogen chloride, Cl: -32.2 | -32.1
CNC(=O)NCC(C)C + water, O ⇌ CC(C)CN + CNC(=O)O: 3.9 | 2.2
C=CC(NC=Cc1ccncc1)C(C)C + water, O ⇌ C=CC(NCC(O)c1ccncc1)C(C)C: -3.6 | 8.3
C=CC(NC=Cc1ccncc1)C(C)C + water, O ⇌ CC(C)C(CCO)NC=Cc1ccncc1: -8.4 | 3.0